A relaxed molecule, calculated positions (Å). Atoms in no particular order

{"atoms": ["H", "O", "O", "C", "H", "O", "C", "O", "H", "O", "C", "H", "O", "S", "C", "C", "H", "H"],
 "positions": [[2.241, 0.274, -0.545], [-0.316, 0.759, -2.495], [0.336, -1.415, -0.402], [-0.527, -2.163, 1.723], [2.693, 1.929, -0.013], [-1.77, -0.876, 0.191], [-0.591, 0.704, -1.336], [0.088, 3.037, -0.347], [-0.538, -1.395, 2.494], [-2.941, 0.368, -1.235], [-1.877, 0.042, -0.817], [0.373, -2.764, 1.803], [0.203, 1.091, 1.191], [0.41, 1.665, -0.108], [-0.548, -1.474, 0.406], [2.047, 1.337, -0.658], [2.133, 1.656, -1.693], [-1.418, -2.775, 1.838]]}

Bonds of each atom but hydrogen, with their lengths:
O2: C7 1.192
O3: C15 1.199
C4: H9 1.088, H12 1.085, C15 1.486, H18 1.087
O6: C11 1.368, C15 1.377
C7: O2 1.192, C11 1.537, S14 1.853
O8: S14 1.429
O10: C11 1.189
C11: O6 1.368, C7 1.537, O10 1.189
O13: S14 1.435
S14: C7 1.853, O8 1.429, O13 1.435, C16 1.758
C15: O3 1.199, C4 1.486, O6 1.377
C16: H1 1.086, H5 1.088, S14 1.758, H17 1.086

Double bonds: O2=C7, O3=C15, O8=S14, O10=C11, O13=S14

SMILES: CC(=O)OC(=O)C(=O)S(C)(=O)=O

Atoms in the order of the SMILES: C4, C15, O3, O6, C11, O10, C7, O2, S14, C16, O13, O8